Enthalpies of isomers, calculated (isolated molecules, 298.15 K):

C17H29N3O2S (±1.4 kJ/mol)

isomer,relative enthalpy (kJ/mol)
C=C[C@@H]1NCC[C@@H](C(=O)N[C@H]2CS[C@H]3[C@H]2CNC[C@@H]3C(C)C)O1,20
C=C[C@@H]1NCC[C@@H](C(=O)N[C@H]2CS[C@@H]3[C@@H]2CNC[C@H]3C(C)C)O1,16
C=C[C@@H]1NCC[C@@H](C(=O)N[C@@H]2CS[C@@H]3[C@H]2CNC[C@@H]3C(C)C)O1,6
C=C[C@@H]1NCC[C@@H](C(=O)N[C@@H]2CS[C@H]3[C@H]2CNC[C@@H]3C(C)C)O1,0

C6H9ClO3 (±0.8 kJ/mol)

isomer,relative enthalpy (kJ/mol)
O=C(CCCl)[C@@H](O)[C@H]1CO1,2
O=C(CCCl)[C@@H](O)[C@@H]1CO1,0

C9H13BrF3N3OS (±1.2 kJ/mol)

isomer,relative enthalpy (kJ/mol)
NC(=O)N1C[C@@H](C(F)(F)F)[C@@H](Br)[C@@H]2NCSC[C@H]21,23
NC(=O)N1C[C@@H](C(F)(F)F)[C@@H](Br)[C@@H]2NCSC[C@@H]21,18
NC(=O)N1C[C@@H](C(F)(F)F)[C@H](Br)[C@@H]2NCSC[C@@H]21,16
NC(=O)N1C[C@@H](C(F)(F)F)[C@@H](Br)[C@H]2NCSC[C@@H]21,0

C6H8N2O3 (±2 kJ/mol)

isomer,relative enthalpy (kJ/mol)
C#C[C@@H]1CN([N+](=O)[O-])CCO1,597
C=C/C=C(\C(=O)CN)[N+](=O)[O-],454
C=CCC(=O)O/N=C/C(N)=O,217
CC#CNC(=O)NCC(=O)O,118
CC(=O)C[C@@H](NC#N)C(=O)O,61
NC[C@@H]1C(=O)NC(=O)[C@H]1C=O,0